**Geometry (calculated, isolated molecules, Å, at the energy minimum)**

51
C18H28N4O
H -4.5466 -1.7391 6.2158
H -4.1239 -4.1458 5.7448
N 1.9997 3.0814 -5.1977
H -0.5146 0.7323 -1.4000
H 2.4451 2.4844 0.1631
C -3.6435 -3.3760 5.1546
C -3.2403 -1.0905 4.6293
N -2.8312 -3.8008 4.1889
C -1.2902 -3.4229 2.3712
C 1.2013 -0.2805 0.5634
H 1.8917 -0.0878 1.3955
C 1.4700 0.6870 -0.5729
C -3.8812 -2.0320 5.4170
H 0.1119 1.5630 -3.5988
H 1.5519 3.9561 -4.9628
H -0.1763 -2.7659 0.6452
H -1.8364 -2.1846 0.6842
H 3.5105 3.2304 -3.7955
O -0.1327 -0.1135 1.0087
C 1.4689 -0.1630 -3.5537
H -1.3612 0.3517 3.3238
H -0.1494 2.9044 -1.1016
H -3.3928 -0.0322 4.8016
C 0.6228 -0.8641 -2.4680
H 2.3696 4.0359 -1.9854
H 1.3673 -1.3097 0.2300
H 0.8678 2.1727 0.8764
H -0.3360 -1.2110 -2.8484
H -1.7462 -4.3117 1.9379
C -2.2163 -2.8840 3.4293
H -0.3722 -3.7574 2.8630
C 2.7267 2.5224 -4.0656
C 1.4295 2.1513 -0.0578
C 0.4956 0.4865 -1.7229
C -2.3895 -1.5071 3.6084
H 0.7963 3.9707 -2.7991
H 3.2099 1.6106 -4.4119
N 1.9974 2.2064 -2.8475
H 1.1005 -1.6838 -1.9337
H 0.3000 -1.2825 2.6486
H 1.2576 -0.4054 -4.5932
C 1.4992 3.4008 -2.1735
C -1.6995 -0.4964 2.7271
H 1.2836 2.4478 -5.5255
C -0.9593 -2.3893 1.3036
C -0.5329 -1.0850 1.9585
H -2.4075 -0.1033 1.9917
H 2.4758 0.4725 -0.9426
C 0.9768 1.1987 -3.0219
N 0.8168 3.1390 -0.9325
H 2.5355 -0.2810 -3.3692
SMILES: NCN1CNC[C@@H](CO[C@@H]2CCc3ncccc3C2)[C@@H]2CC[C@@H]21

51
C18H28N4O
H 1.9368 2.6550 2.3996
C 2.3174 1.6764 2.1096
C -1.1206 -1.7937 -2.7609
H 2.2100 0.3808 0.3363
N -2.0072 -0.6803 -6.2008
H -1.2144 -2.3478 2.3987
C -1.5174 -0.6144 -4.9553
H -0.0487 1.4631 -2.7725
C -0.6458 0.3957 -4.5330
C -0.9384 -1.3084 2.5842
C -1.6447 0.2607 -7.0705
C 1.6276 1.1605 0.8249
C -0.8992 -0.4129 -2.1641
C -0.7887 1.3080 -6.7510
C -0.9642 -0.7743 0.1712
H -1.8744 0.0623 -1.9835
H -0.3156 0.0399 5.5223
C -0.0930 -0.8060 1.4116
H 0.7183 -1.5208 1.2418
H -0.5298 2.0494 -7.4924
H 2.2076 -0.6796 5.2304
H 0.3797 2.1707 -5.1670
H 2.3880 0.5565 7.1835
C -1.9870 -1.6876 -4.0088
H 0.9295 0.0505 -3.1231
H -1.8728 -0.7240 2.6149
H -1.4527 -1.7470 0.0359
H -0.2441 1.2925 1.9097
H -0.1430 -2.2158 -3.0068
H 2.1354 -0.3631 2.8038
C -0.2876 1.3702 -5.4614
H -0.9904 0.7151 4.0355
H -3.0187 -1.4594 -3.7259
N -0.2407 -1.2446 3.8648
H 3.4048 1.6752 2.1489
H -1.7552 -0.0205 0.2893
H 1.7771 1.9113 6.5018
N 1.7384 0.9008 6.4901
C -0.0948 0.4337 -3.1304
H 3.0434 0.8187 4.7923
H -2.0219 -2.6315 -4.5509
H -1.5907 -2.4582 -2.0359
H 1.3156 1.8865 0.0796
N 1.0757 0.7942 4.2131
O -0.1692 -0.4538 -0.9516
H -0.6797 -1.8783 4.5149
C 1.5577 0.5708 2.8652
C -0.1835 0.0980 4.4446
H -2.0583 0.1718 -8.0668
C 2.0990 0.4132 5.1705
C 0.5306 0.5408 1.7237
SMILES: NCN1CNC[C@@H](CO[C@@H]2CCc3ncccc3C2)[C@@H]2CC[C@H]21